Effects of one substituent, calculated (gas phase, 298.15 K, ±2 kJ/mol)

**Addition of methanol to the carbonyl group with CO**

substituent                molecule                         product                             reaction enthalpy (kJ/mol)
methyl                     CCC(=O)CC(=O)O                   CCC(O)(CC(=O)O)OC                   -50.4
dihydroxyboryl             O=C(O)CC(=O)CB(O)O               COC(O)(CB(O)O)CC(=O)O               -29.9
dimethylamino              CN(C)CC(=O)CC(=O)O               COC(O)(CC(=O)O)CN(C)C               -48.7
tert-butyl                 CC(C)(C)CC(=O)CC(=O)O            COC(O)(CC(=O)O)CC(C)(C)C            -27.6
carbamoyl                  NC(=O)CC(=O)CC(=O)O              COC(O)(CC(N)=O)CC(=O)O              -54.8
4-(trifluoromethyl)phenyl  O=C(O)CC(=O)Cc1ccc(C(F)(F)F)cc1  COC(O)(CC(=O)O)Cc1ccc(C(F)(F)F)cc1  -48.1
2-thienyl                  O=C(O)CC(=O)Cc1cccs1             COC(O)(CC(=O)O)Cc1cccs1             -54.3
H                          CC(=O)CC(=O)O                    COC(C)(O)CC(=O)O                    -52.7
isopropyl                  CC(C)CC(=O)CC(=O)O               COC(O)(CC(=O)O)CC(C)C               -38.9
2-hydroxyethyl             O=C(O)CC(=O)CCCO                 COC(O)(CCCO)CC(=O)O                 -41.0
methoxycarbonyl            COC(=O)CC(=O)CC(=O)O             COC(=O)CC(O)(CC(=O)O)OC             -55.3
ethyl                      CCCC(=O)CC(=O)O                  CCCC(O)(CC(=O)O)OC                  -37.7
hydroxymethyl              O=C(O)CC(=O)CCO                  COC(O)(CCO)CC(=O)O                  -39.6
cyclopropyl                O=C(O)CC(=O)CC1CC1               COC(O)(CC(=O)O)CC1CC1               -53.0
acetoxy                    CC(=O)OCC(=O)CC(=O)O             COC(O)(COC(C)=O)CC(=O)O             -54.8

**Bond dissociation enthalpy**

substituent                molecule                             product                                   bond dissociation enthalpy (kJ/mol)
cyano                      COP(=O)(OC)OCC#N                     [CH3] + COP([O])(=O)OCC#N                 385.8
2-thienyl                  COP(=O)(OC)OCc1cccs1                 [CH3] + COP([O])(=O)OCc1cccs1             383.2
H                          COP(=O)(OC)OC (trimethyl phosphate)  [CH3] + COP([O])(=O)OC                    376.0
phenoxy                    COP(=O)(OC)OCOc1ccccc1               [CH3] + COP([O])(=O)OCOc1ccccc1           385.3
tert-butyl                 COP(=O)(OC)OCC(C)(C)C                [CH3] + COP([O])(=O)OCC(C)(C)C            375.8
dimethylamino              COP(=O)(OC)OCN(C)C                   [CH3] + COP([O])(=O)OCN(C)C               345.9
nitro                      COP(=O)(OC)OC[N+](=O)[O-]            [CH3] + COP([O])(=O)OC[N+](=O)[O-]        392.0
acetyl                     COP(=O)(OC)OCC(C)=O                  [CH3] + COP([O])(=O)OCC(C)=O              383.9
carboxy                    COP(=O)(OC)OCC(=O)O                  [CH3] + COP([O])(=O)OCC(=O)O              387.2
phenyl                     COP(=O)(OC)OCc1ccccc1                [CH3] + COP([O])(=O)OCc1ccccc1            379.7
4-cyanophenyl              COP(=O)(OC)OCc1ccc(C#N)cc1           [CH3] + COP([O])(=O)OCc1ccc(C#N)cc1       383.6
4-fluorophenyl             COP(=O)(OC)OCc1ccc(F)cc1             [CH3] + COP([O])(=O)OCc1ccc(F)cc1         380.9
fluoromethyl               COP(=O)(OC)OCCF                      [CH3] + COP([O])(=O)OCCF                  384.4
hydroxymethyl              COP(=O)(OC)OCCO                      [CH3] + COP([O])(=O)OCCO                  387.0
vinyl                      C=CCOP(=O)(OC)OC                     C=CCOP([O])(=O)OC + [CH3]                 376.9
silyl                      COP(=O)(OC)OC[SiH3]                  [CH3] + COP([O])(=O)OC[SiH3]              378.8
4-(trifluoromethyl)phenyl  COP(=O)(OC)OCc1ccc(C(F)(F)F)cc1      [CH3] + COP([O])(=O)OCc1ccc(C(F)(F)F)cc1  383.1
dihydroxyboryl             COP(=O)(OC)OCB(O)O                   [CH3] + COP([O])(=O)OCB(O)O               390.9
ethynyl                    C#CCOP(=O)(OC)OC                     C#CCOP([O])(=O)OC + [CH3]                 379.0
methoxy                    COCOP(=O)(OC)OC                      COCOP([O])(=O)OC + [CH3]                  379.9
difluoromethyl             COP(=O)(OC)OCC(F)F                   [CH3] + COP([O])(=O)OCC(F)F               382.5
trimethylsilyl             COP(=O)(OC)OC[Si](C)(C)C             [CH3] + COP([O])(=O)OC[Si](C)(C)C         375.0
4-chlorophenyl             COP(=O)(OC)OCc1ccc(Cl)cc1            [CH3] + COP([O])(=O)OCc1ccc(Cl)cc1        382.9
methyl                     CCOP(=O)(OC)OC                       CCOP([O])(=O)OC + [CH3]                   375.5
methoxymethyl              COCCOP(=O)(OC)OC                     COCCOP([O])(=O)OC + [CH3]                 380.3
4-aminophenyl              COP(=O)(OC)OCc1ccc(N)cc1             [CH3] + COP([O])(=O)OCc1ccc(N)cc1         380.0
chloromethyl               COP(=O)(OC)OCCCl                     [CH3] + COP([O])(=O)OCCCl                 380.8
mercapto                   COP(=O)(OC)OCS                       [CH3] + COP([O])(=O)OCS                   387.6
dimethylphosphino          COP(=O)(OC)OCP(C)C                   [CH3] + COP([O])(=O)OCP(C)C               382.8
methoxycarbonyl            COC(=O)COP(=O)(OC)OC                 COC(=O)COP([O])(=O)OC + [CH3]             386.1
allyl                      C=CCCOP(=O)(OC)OC                    C=CCCOP([O])(=O)OC + [CH3]                382.7
4-methoxyphenyl            COc1ccc(COP(=O)(OC)OC)cc1            COc1ccc(COP([O])(=O)OC)cc1 + [CH3]        380.7
chloro                     COP(=O)(OC)OCCl                      [CH3] + COP([O])(=O)OCCl                  385.4
methylsulfonyl             COP(=O)(OC)OCS(C)(=O)=O              [CH3] + COP([O])(=O)OCS(C)(=O)=O          391.7
acetoxy                    COP(=O)(OC)OCOC(C)=O                 [CH3] + COP([O])(=O)OCOC(C)=O             382.6
2-hydroxyethyl             COP(=O)(OC)OCCCO                     [CH3] + COP([O])(=O)OCCCO                 380.5
methylthio                 COP(=O)(OC)OCSC                      [CH3] + COP([O])(=O)OCSC                  384.0
2-oxopropyl                COP(=O)(OC)OCCC(C)=O                 [CH3] + COP([O])(=O)OCCC(C)=O             383.8
ethyl                      CCCOP(=O)(OC)OC                      CCCOP([O])(=O)OC + [CH3]                  382.3
carbamoyl                  COP(=O)(OC)OCC(N)=O                  [CH3] + COP([O])(=O)OCC(N)=O              390.4

substituent      molecule                               product                            bond dissociation enthalpy (kJ/mol)
isopropyl        CC(C)c1cccc(CCO)c1                     CC(C)c1[c]ccc(CCO)c1 + [H]         470.2
methoxymethyl    COCc1cccc(CCO)c1                       COCc1[c]ccc(CCO)c1 + [H]           472.7
benzyl           OCCc1cccc(Cc2ccccc2)c1                 OCCc1cc[c]c(Cc2ccccc2)c1 + [H]     472.5
cyclopropyl      OCCc1cccc(C2CC2)c1                     OCCc1cc[c]c(C2CC2)c1 + [H]         470.6
bromo            OCCc1cccc(Br)c1                        OCCc1cc[c]c(Br)c1 + [H]            478.5
trifluoromethyl  OCCc1cccc(C(F)(F)F)c1                  OCCc1cc[c]c(C(F)(F)F)c1 + [H]      479.0
carbamoyl        NC(=O)c1cccc(CCO)c1                    NC(=O)c1[c]ccc(CCO)c1 + [H]        465.0
mercapto         OCCc1cccc(S)c1                         OCCc1cc[c]c(S)c1 + [H]             473.6
nitro            O=[N+]([O-])c1cccc(CCO)c1              O=[N+]([O-])c1[c]ccc(CCO)c1 + [H]  484.7
acetyl           CC(=O)c1cccc(CCO)c1                    CC(=O)c1[c]ccc(CCO)c1 + [H]        469.2
H                OCCc1ccccc1 ((2-hydroxyethyl)benzene)  OCCc1cc[c]cc1 + [H]                472.7
hydroxymethyl    OCCc1cccc(CO)c1                        OCCc1cc[c]c(CO)c1 + [H]            472.6
hydroxy          OCCc1cccc(O)c1                         OCCc1cc[c]c(O)c1 + [H]             475.2